A distorted molecule, calculated positions (Å) and forces (kJ/mol/Å, ±0.9). Atoms in the order of the SMILES, hydrogens last

## C=CC[C@@H]1N[C@@H]1c1ccc(C)cc1

Energy above the relaxed shape: 43.6 kJ/mol

{"atoms": ["C", "C", "C", "C", "N", "C", "C", "C", "C", "C", "C", "C", "C", "H", "H", "H", "H", "H", "H", "H", "H", "H", "H", "H", "H", "H", "H", "H"],
 "positions": [[-1.245, -1.737, 4.108], [-0.909, -1.933, 2.866], [-0.916, -0.837, 1.815], [-1.791, -1.27, 0.72], [-1.226, -2.165, -0.252], [-1.545, -0.822, -0.759], [-0.403, 0.07, -1.114], [0.931, -0.46, -1.167], [1.996, 0.4, -1.486], [1.787, 1.74, -1.769], [2.917, 2.634, -2.14], [0.489, 2.243, -1.72], [-0.542, 1.402, -1.352], [-1.267, -2.546, 4.891], [-1.622, -0.762, 4.504], [-0.551, -2.936, 2.58], [-1.234, 0.082, 2.256], [0.096, -0.697, 1.434], [-2.851, -1.347, 0.949], [-1.937, -2.796, -0.608], [-2.432, -0.653, -1.335], [1.153, -1.501, -0.929], [2.966, 0.0, -1.534], [2.821, 3.624, -1.69], [3.876, 2.217, -1.851], [2.94, 2.799, -3.195], [0.302, 3.31, -1.908], [-1.577, 1.789, -1.316]],
 "forces": [[-125.4, 21.3, 332.0], [96.9, -25.2, -149.3], [84.1, -122.9, 67.9], [-83.7, 122.7, -187.7], [-32.5, -46.6, -85.4], [68.4, 31.2, 169.2], [203.3, -230.5, 44.3], [-39.2, 81.6, -0.7], [-166.0, -42.4, 19.7], [-18.3, 37.0, -3.5], [27.5, 36.5, 45.5], [34.7, 33.8, 22.6], [-208.8, 121.1, -47.3], [19.5, 76.9, -106.1], [44.6, -75.0, -58.6], [-23.2, 57.3, -13.4], [-32.6, 63.1, 27.0], [0.4, 2.3, -3.0], [12.8, -21.6, 7.6], [17.8, -17.9, 12.7], [-42.2, -22.8, -21.1], [-33.8, 27.4, -13.7], [114.9, -38.9, -0.4], [-0.8, -13.5, 9.9], [7.6, -4.5, 6.3], [4.8, 3.9, -81.6], [6.4, -55.7, 5.4], [62.6, 1.2, 1.7]]}

Bond to hydrogen, length, relaxed length, force on H away from its neighbour:
C1–H14 1.126 1.079 -129.4
C1–H15 1.118 1.082 -101.2
C2–H16 1.103 1.085 -56.2
C3–H17 1.068 1.093 75.2
C3–H18 1.090 1.091 1.7
C4–H19 1.087 1.085 -9.3
N5–H20 1.015 1.012 -5.8
C6–H21 1.071 1.084 42.7
C8–H22 1.091 1.080 -36.0
C9–H23 1.050 1.082 120.9
C11–H24 1.092 1.088 -8.1
C11–H25 1.085 1.089 10.1
C11–H26 1.068 1.090 81.3
C12–H27 1.099 1.082 -56.1
C13–H28 1.106 1.082 -58.1